## Computed isomers (gas phase, 298.15 K)

### C11H14O (±0.01 eV)

| isomer | ΔH relative to the lowest isomer listed (eV) |
| --- | --- |
| C#CC/C=C/[C@@H](CC=C)OC=C | 0.000 |
| C#CC/C=C\[C@@H](CC=C)OC=C | 0.101 |

### C12H19BN4O3 (±0.04 eV)

| isomer | ΔH relative to the lowest isomer listed (eV) |
| --- | --- |
| O=C([C@@H]1CC[C@H]2CCCC[C@@H]2C1)n1nnc(B(O)O)n1 | 0.000 |
| O=C(N[C@@]12C[C@]1(B(O)O)CCCCCN2)c1cn[nH]c1 | 0.375 |

### C10H13NO3 (±0.03 eV)

| isomer | ΔH relative to the lowest isomer listed (eV) |
| --- | --- |
| CC(=O)O/C=C/N(C)Cc1ccco1 | 0.000 |
| COC(=O)[C@@H]1c2oncc2[C@H]1C(C)C | 1.578 |

### C7H9NO2 (±0.02 eV)

| isomer | ΔH relative to the lowest isomer listed (eV) |
| --- | --- |
| COc1ccc(CO)cn1 | 0.000 |
| N#C[C@@H]1CCC[C@@H](C=O)O1 | 0.403 |
| COC(=N)Cc1ccco1 | 0.486 |
| COc1cccc(NO)c1 | 1.539 |

### C11H19ClFNO4S (±0.013 eV)

| isomer | ΔH relative to the lowest isomer listed (eV) |
| --- | --- |
| CN([C@@H](F)C(=O)OCS)[C@@]1(CO)CCC[C@@H](O)[C@H]1Cl | 0.000 |
| CN([C@@H](F)C(=O)OCS)[C@]1(CO)CCC[C@@H](O)[C@@H]1Cl | 0.124 |
| CN([C@@H](F)C(=O)OCS)[C@@]1(CO)CCC[C@@H](O)[C@@H]1Cl | 0.157 |
| CN([C@@H](F)C(=O)OCS)[C@]1(CO)CCC[C@@H](O)[C@H]1Cl | 0.185 |

### C18H26N2O2 (±0.014 eV)

| isomer | ΔH relative to the lowest isomer listed (eV) |
| --- | --- |
| C[C@@H](c1cncnc1)[C@@H]1CC[C@@H]2CCCCO[C@@]23COC[C@@H]13 | 0.000 |
| C[C@@H](c1cncnc1)[C@@H]1CC[C@H]2CCCCO[C@]23COC[C@H]13 | 0.027 |
| C[C@@H](c1cncnc1)[C@@H]1CC[C@@H]2CCCCO[C@]23COC[C@H]13 | 0.102 |
| C[C@@H](c1cncnc1)[C@@H]1CC[C@H]2CCCCO[C@@]23COC[C@H]13 | 0.495 |

### C8H10F3NOS (±0.03 eV)

| isomer | ΔH relative to the lowest isomer listed (eV) |
| --- | --- |
| CC(C)(C)c1csc(OC(F)(F)F)n1 | 0.000 |
| CSc1cc(C(F)(F)F)oc1N(C)C | 1.231 |
| C#C[C@@H]1CCCNS[C@H]1OC(F)(F)F | 2.333 |

### C14H21N3O2S (±0.04 eV)

| isomer | ΔH relative to the lowest isomer listed (eV) |
| --- | --- |
| O=S(=O)(N[C@@H]1CCC[C@@H]2CNCC[C@H]21)c1cccnc1 | 0.000 |
| c1cc(NCCS[C@@H]2CCC[C@@H]3OCOC[C@H]32)ncn1 | 0.015 |
| CCc1c(SC(C)C)cncc1C(=O)N[C@@H]1CCON1 | 1.206 |
| CC(=O)[C@@H]1C[C@]2(/C=N/O)CCCC[C@H](C#N)[C@@H]2S[C@H]1N | 1.482 |